Distorted molecules, calculated positions (Å) and forces (kcal/mol/Å, ±0.2). Atoms in the order of the SMILES, hydrogens last

Cc1ccc(C2=C[C@@H](C(N)=O)C2)cc1:

Energy above the relaxed shape: 45.8 kcal/mol

atom x y z Fx Fy Fz
C1 1.252 3.638 2.728 0.2 0.1 -0.3
C2 0.866 2.427 1.928 -1.0 0.3 0.5
C3 1.769 1.824 1.056 0.3 -0.5 -0.4
C4 1.419 0.686 0.339 -0.5 0.0 -0.9
C5 0.151 0.121 0.474 2.8 0.1 -1.0
C6 -0.202 -1.069 -0.286 -50.8 45.2 17.0
C7 -1.291 -1.858 -0.386 -36.1 -8.6 25.3
C8 -0.663 -2.803 -1.386 -60.3 2.6 -29.2
C9 -1.224 -2.866 -2.789 -15.5 -10.2 0.2
N10 -1.943 -1.778 -3.177 -0.8 -0.1 -2.6
O11 -1.020 -3.813 -3.526 1.2 1.5 0.0
C12 0.350 -1.738 -1.393 189.5 -94.7 64.4
C13 -0.760 0.725 1.348 0.6 -1.4 0.1
C14 -0.406 1.860 2.059 0.8 -0.4 -0.2
H15 0.395 4.288 2.895 0.0 -0.1 -0.1
H16 2.025 4.212 2.222 -0.1 -0.1 0.1
H17 1.640 3.348 3.705 0.0 -0.2 0.1
H18 2.756 2.249 0.935 0.1 0.1 0.0
H19 2.134 0.232 -0.335 0.3 -0.4 0.0
H20 -2.266 -1.854 0.083 1.0 -4.8 6.7
H21 -0.503 -3.825 -1.051 14.1 6.0 0.9
H22 -2.020 -0.977 -2.580 -1.0 0.7 0.3
H23 -2.221 -1.714 -4.139 0.8 0.6 0.0
H24 1.480 -2.395 -0.849 -53.2 35.7 -31.3
H25 0.892 -1.386 -2.193 8.2 28.7 -49.6
H26 -1.749 0.303 1.463 -0.4 -0.2 0.0
H27 -1.123 2.318 2.728 -0.2 0.1 -0.1

O=C(O)[C@@H]1N[C@H]1Cl:

Energy above the relaxed shape: 4.1 kcal/mol

atom x y z Fx Fy Fz
O1 -0.813 -1.395 -1.018 10.9 5.3 -7.0
C2 0.137 -0.652 -0.975 8.6 18.2 36.8
O3 1.005 -0.396 -1.962 -8.0 -4.2 4.8
C4 0.509 0.153 0.288 45.6 -6.9 -54.7
N5 -0.006 -0.318 1.535 -13.7 -34.3 23.4
C6 -0.602 0.806 0.939 -40.2 34.1 -0.5
Cl7 -0.352 2.356 1.710 1.4 4.3 3.9
H8 0.717 -0.927 -2.705 -0.4 -4.0 -10.8
H9 1.535 0.621 0.317 -31.4 -14.4 -3.0
H10 -0.618 -1.131 1.373 9.6 7.4 3.6
H11 -1.624 0.770 0.527 17.7 -5.6 3.4

C=C[C@@H](S/C=C\O)c1ccccc1:

Energy above the relaxed shape: 24.0 kcal/mol

atom x y z Fx Fy Fz
C1 1.765 -1.162 -2.020 -13.0 24.2 -1.1
C2 0.930 -1.279 -1.001 18.7 -67.2 -0.1
C3 0.192 -0.149 -0.550 -47.6 63.8 56.9
S4 -1.656 -0.369 -0.893 12.6 2.4 -4.8
C5 -1.615 -0.283 -2.679 6.5 -28.1 66.0
C6 -2.025 0.814 -3.244 -26.1 65.2 -23.1
O7 -2.465 2.007 -2.670 21.5 -51.1 14.6
C8 0.282 0.043 1.000 4.8 9.4 -10.0
C9 0.808 1.210 1.595 21.3 31.9 -108.4
C10 1.000 1.424 2.901 0.2 -4.2 44.6
C11 0.575 0.370 3.721 -6.3 21.7 68.7
C12 -0.027 -0.772 3.257 6.0 -21.4 -4.4
C13 -0.111 -0.949 1.857 -10.2 -20.0 24.4
H14 2.252 -1.976 -2.411 28.1 -41.7 -16.3
H15 1.911 -0.236 -2.545 -1.3 7.6 1.1
H16 0.806 -2.329 -0.502 0.6 51.9 -19.0
H17 0.399 0.850 -1.039 6.9 -31.5 8.1
H18 -1.318 -1.196 -3.134 2.9 -3.4 -19.3
H19 -2.080 0.899 -4.293 -0.1 0.8 -25.5
H20 -2.364 1.791 -1.715 -6.2 13.1 -7.2
H21 1.196 1.963 0.839 -14.1 -15.8 24.4
H22 1.447 2.356 3.306 -9.1 -21.0 -8.8
H23 0.613 0.502 4.841 4.1 -3.4 -30.2
H24 -0.325 -1.569 3.993 5.4 21.7 -25.3
H25 -0.475 -1.891 1.492 -5.8 -4.9 -5.4

N#CC/C=C\[C@@H]1C[C@H]1c1ccccc1:

Energy above the relaxed shape: 6.7 kcal/mol

atom x y z Fx Fy Fz
N1 -0.451 -0.003 -3.414 -0.5 -0.2 0.3
C2 -1.382 -0.477 -2.918 0.6 0.1 -0.4
C3 -2.551 -1.061 -2.252 0.5 0.0 0.6
C4 -3.164 -0.104 -1.255 -0.4 -0.1 -0.4
C5 -2.602 0.207 -0.085 0.2 -0.2 0.3
C6 -1.323 -0.311 0.418 0.2 -0.3 -0.3
C7 -1.094 -0.388 1.911 0.1 0.0 0.1
C8 -0.368 0.642 1.107 -0.2 0.7 0.3
C9 1.096 0.511 0.856 -0.3 0.2 -0.7
C10 1.982 0.308 1.913 3.7 0.1 -5.1
C11 3.350 0.205 1.682 30.8 -0.3 -25.8
C12 3.930 0.295 0.371 -158.9 12.6 28.4
C13 2.968 0.503 -0.674 36.0 -4.8 12.9
C14 1.601 0.609 -0.442 5.7 -1.3 4.9
H15 -3.273 -1.337 -3.016 -0.3 0.0 -0.2
H16 -2.228 -1.983 -1.767 -0.1 0.2 -0.1
H17 -4.099 0.360 -1.538 0.2 0.0 0.1
H18 -3.113 0.916 0.557 0.0 0.2 0.0
H19 -0.838 -1.079 -0.170 -0.2 0.1 0.0
H20 -1.901 -0.066 2.552 -0.1 0.0 0.0
H21 -0.521 -1.229 2.276 -0.1 -0.1 0.0
H22 -0.733 1.658 1.199 0.2 -0.5 0.0
H23 1.595 0.226 2.921 1.2 0.0 -0.5
H24 4.026 0.045 2.510 -2.0 -0.1 3.5
H25 4.907 0.217 0.204 85.3 -6.8 -14.7
H26 3.344 0.573 -1.685 -2.7 0.5 -2.8
H27 0.923 0.752 -1.273 1.1 0.0 -0.4

CN(/C=C\N)C[N+](=O)[O-]:

Energy above the relaxed shape: 176.8 kcal/mol

atom x y z Fx Fy Fz
C1 -0.739 1.380 0.018 -20.0 5.6 -105.4
N2 -0.683 -0.008 -0.586 49.0 155.9 -128.8
C3 -1.001 -0.988 0.234 -80.8 -69.5 -227.0
C4 -0.734 -0.825 1.395 44.3 -155.3 323.4
N5 0.275 -0.184 2.197 -164.8 -129.5 192.6
C6 0.165 -0.036 -1.993 1.6 -198.2 277.6
N7 1.816 0.008 -1.322 -51.9 -49.0 -133.0
O8 2.435 -0.401 -2.317 23.9 13.3 12.3
O9 2.197 0.037 -0.220 7.2 14.7 60.3
H10 -1.535 1.509 0.681 -35.2 -9.7 19.9
H11 -0.917 2.136 -0.844 2.7 -28.6 26.3
H12 0.070 1.790 0.508 55.3 2.7 24.4
H13 -1.712 -1.725 -0.267 24.6 10.4 31.3
H14 -1.108 -2.084 1.888 17.2 93.4 -9.6
H15 0.697 -0.933 3.061 -40.1 70.8 -90.1
H16 0.890 0.082 1.645 181.6 71.6 -136.1
H17 -0.003 0.810 -2.288 -34.7 199.3 -104.7
H18 -0.105 -1.048 -2.233 19.8 2.2 -33.4

O=C(S)C(=O)CCl:

Energy above the relaxed shape: 36.0 kcal/mol

atom x y z Fx Fy Fz
O1 -0.604 -0.305 1.836 6.1 -1.4 35.6
C2 -0.952 -0.420 0.712 -35.6 -7.7 -43.2
S3 -2.607 -1.069 0.191 40.8 29.2 -37.0
C4 0.034 -0.010 -0.390 -12.8 -13.7 -136.0
O5 -0.277 -0.122 -1.678 41.0 18.8 155.5
C6 1.440 0.383 0.258 -65.7 98.4 -128.8
Cl7 2.564 1.125 -1.118 -28.3 -24.7 35.3
H8 -2.355 -0.649 -1.171 -7.7 -17.0 44.0
H9 1.802 -0.497 0.520 51.6 -76.9 48.3
H10 1.227 1.249 0.846 10.7 -4.8 26.5